**Enthalpies of homolysis of FC(F)(F)C1C=CCCC1Cl, computed (gas phase, 298.15 K, machine-learned potential, ±0.02 eV)**

bond: radicals formed, enthalpy of homolysis (eV)
C-C: F[C](F)F + ClC1[CH]C=CCC1, 3.571
C-Cl: FC(F)(F)C1[CH]CCC=C1 + [Cl], 3.627
C-H: FC(F)(F)[C]1C=CCCC1Cl + [H], 3.656
C-H: FC(F)(F)C1C=C[CH]CC1Cl + [H], 3.690
C-H: FC(F)(F)C1C=CCC[C]1Cl + [H], 4.207
C-H: FC(F)(F)C1C=CC[CH]C1Cl + [H], 4.252
C-H: FC(F)(F)C1C=[C]CCC1Cl + [H], 4.768
C-H: FC(F)(F)C1[C]=CCCC1Cl + [H], 4.827
C-F: [F] + F[C](F)C1C=CCCC1Cl, 5.497